Bonds broken and formed, calculated (gas phase, 298.15 K, bond dissociation enthalpies in kcal/mol, ±0.5 kcal/mol)

CS(=O)C(Cl)CO + BrBr (bromine) → CS(=O)C(Cl)Br + OCBr: ΔH 2.3 kcal/mol
  broken: C-C in CS(=O)C(Cl)CO 88.2, Br-Br in BrBr (bromine) 46.0
  formed: C-Br in CS(=O)C(Cl)Br 63.2, C-Br in OCBr 68.7

CSC(C)Cl + [H][H] (hydrogen) → Cl (hydrogen chloride) + CCSC: ΔH -13.4 kcal/mol
  broken: Cl-C in CSC(C)Cl 78.1, H-H in [H][H] (hydrogen) 104.1
  formed: Cl-H in Cl (hydrogen chloride) 103.0, C-H in CCSC 92.6

CSCC(C)Cl + F (hydrogen fluoride) → CSCC(C)F + Cl (hydrogen chloride): ΔH 3.9 kcal/mol
  broken: C-Cl in CSCC(C)Cl 83.8, F-H in F (hydrogen fluoride) 136.3
  formed: C-F in CSCC(C)F 113.2, Cl-H in Cl (hydrogen chloride) 103.0

ClCCc1cccs1 + BrBr (bromine) → ClCBr + BrCc1cccs1: ΔH 0.1 kcal/mol
  broken: C-C in ClCCc1cccs1 73.9, Br-Br in BrBr (bromine) 46.0
  formed: C-Br in ClCBr 64.6, C-Br in BrCc1cccs1 55.2

FCCC(Cl)C1CO1 + BrBr (bromine) → ClC(Br)C1CO1 + FCCBr: ΔH 1.3 kcal/mol
  broken: C-C in FCCC(Cl)C1CO1 88.6, Br-Br in BrBr (bromine) 46.0
  formed: C-Br in ClC(Br)C1CO1 63.3, C-Br in FCCBr 70.0